## Conformers (calculated, gas phase, atoms numbered as in the SMILES, hydrogens last, ±0.1 kcal/mol)

### CS[C@@H]1CON(C[C@@]2(/C=N\O)CCCCCO2)C1

conformer  shape                                                                                         ΔE (kcal/mol)
1          C1-S2-C3-C4 65°; O5-N6-C7-C8 -90°; N6-C7-C8-C9 177°; C7-C8-C9-N10 60°; C9-N10-O11-H28 180°    0.00
2          C1-S2-C3-C4 -178°; O5-N6-C7-C8 -85°; N6-C7-C8-C9 177°; C7-C8-C9-N10 60°; C9-N10-O11-H28 179°  1.76
3          C1-S2-C3-C4 -74°; O5-N6-C7-C8 179°; N6-C7-C8-C9 72°; C7-C8-C9-N10 59°; C9-N10-O11-H28 -180°   1.99
4          C1-S2-C3-C4 179°; O5-N6-C7-C8 177°; N6-C7-C8-C9 69°; C7-C8-C9-N10 59°; C9-N10-O11-H28 180°    2.01
5          C1-S2-C3-C4 -74°; O5-N6-C7-C8 75°; N6-C7-C8-C9 -68°; C7-C8-C9-N10 -73°; C9-N10-O11-H28 178°   2.65

### CS[C@@H]1CON(C[C@]2(/C=N/O)CCCCCO2)C1

conformer  shape                                                                                           ΔE (kcal/mol)
1          C1-S2-C3-C4 56°; O5-N6-C7-C8 163°; N6-C7-C8-C9 -59°; C7-C8-C9-N10 -127°; C9-N10-O11-H28 -179°   0.00
2          C1-S2-C3-C4 -74°; O5-N6-C7-C8 165°; N6-C7-C8-C9 -53°; C7-C8-C9-N10 -103°; C9-N10-O11-H28 -180°  2.72
3          C1-S2-C3-C4 54°; O5-N6-C7-C8 84°; N6-C7-C8-C9 61°; C7-C8-C9-N10 131°; C9-N10-O11-H28 179°       2.99
4          C1-S2-C3-C4 54°; O5-N6-C7-C8 90°; N6-C7-C8-C9 57°; C7-C8-C9-N10 69°; C9-N10-O11-H28 -180°       3.67
5          C1-S2-C3-C4 68°; O5-N6-C7-C8 -165°; N6-C7-C8-C9 171°; C7-C8-C9-N10 92°; C9-N10-O11-H28 180°     4.42

### CS[C@@H]1CON(C[C@]2(/C=N\O)CCCCCO2)C1

conformer  shape                                                                                                                         ΔE (kcal/mol)
1          C1-S2-C3-C4 55°; O5-N6-C7-C8 163°; N6-C7-C8-C9 -57°; C7-C8-C9-N10 -71°; C9-N10-O11-H28 178°                                   0.00
2          C1-S2-C3-C4 -75°; O5-N6-C7-C8 79°; N6-C7-C8-C9 164°; C7-C8-C9-N10 -69°; C9-N10-O11-H28 -180°                                  1.39
3          C1-S2-C3-C4 -67°; O5-N6-C7-C8 -73°; N6-C7-C8-C9 74°; C7-C8-C9-N10 79°; C9-N10-O11-H28 11°; hydrogen bond O11-H···O17 1.78 Å   1.66
4          C1-S2-C3-C4 -75°; O5-N6-C7-C8 95°; N6-C7-C8-C9 58°; C7-C8-C9-N10 67°; C9-N10-O11-H28 -179°                                    1.72
5          C1-S2-C3-C4 -66°; O5-N6-C7-C8 -91°; N6-C7-C8-C9 180°; C7-C8-C9-N10 79°; C9-N10-O11-H28 16°; hydrogen bond O11-H···O17 1.74 Å  2.27